Enthalpies of homolysis, computed (gas phase, 298.15 K, from a machine-learned potential, ±1.9 kJ/mol)

COc1cccs1

bond,radicals formed,enthalpy of homolysis (kJ/mol)
C-H,COc1cc[c]s1 + [H],493
C-H,COc1[c]ccs1 + [H],486
C-H,COc1c[c]cs1 + [H],481
C-O,C[O] + [c]1cccs1,428
C-H,[CH2]Oc1cccs1 + [H],411
C-O,[CH3] + [O]c1cccs1,208

CS(=O)c1ccc(O)s1

bond,radicals formed,enthalpy of homolysis (kJ/mol)
C-H,CS(=O)c1c[c]c(O)s1 + [H],487
C-H,CS(=O)c1[c]cc(O)s1 + [H],483
C-O,CS(=O)c1cc[c]s1 + [OH],462
C-H,[CH2]S(=O)c1ccc(O)s1 + [H],431
O-H,CS(=O)c1ccc([O])s1 + [H],293
C-S,C[S]=O + Oc1cc[c]s1,290
C-S,[CH3] + O=[S]c1ccc(O)s1,211

CSc1ccc(S)s1

bond,radicals formed,enthalpy of homolysis (kJ/mol)
C-H,CSc1c[c]c(S)s1 + [H],485
C-H,CSc1[c]cc(S)s1 + [H],485
C-H,[CH2]Sc1ccc(S)s1 + [H],395
C-S,CSc1cc[c]s1 + [SH],380
C-S,C[S] + Sc1cc[c]s1,377
S-H,CSc1ccc([S])s1 + [H],301
C-S,[CH3] + [S]c1ccc(S)s1,254